Proton affinities, calculated (isolated molecules, 298.15 K, from a machine-learned potential, ±0.019 eV)

N=C=NCO:

| ion formed | atom | proton affinity (eV) |
| --- | --- | --- |
| [NH2+]=C=NCO | N | 8.903 |
| N=C=[NH+]CO | N | 8.725 |

CCOC(C)=S:

| ion formed | atom | proton affinity (eV) |
| --- | --- | --- |
| CCOC(C)=[SH+] | S | 8.908 |
| CC[OH+]C(C)=S | O | 7.742 |

COCCCCCCl:

| ion formed | atom | proton affinity (eV) |
| --- | --- | --- |
| C[OH+]CCCCCCl | O | 8.863 |

Cn1nnnc1N:

| ion formed | atom | proton affinity (eV) |
| --- | --- | --- |
| Cn1nn[nH+]c1N | N | 9.398 |
| Cn1[nH+]nnc1N | N | 8.765 |
| Cn1nnnc1[NH3+] | N | 7.969 |